## Electron affinities of radicals (computed, isolated molecules, 298.15 K, ±2 kJ/mol)

{"radical": "CC(=O)Nc1cc(C[NH])on1", "anion": "CC(=O)Nc1cc(C[NH-])on1", "electron_affinity_kj_per_mol": 139.6}
{"radical": "[CH2]C(=O)NCCCCON=O", "anion": "[CH2-]C(=O)NCCCCON=O", "electron_affinity_kj_per_mol": 175.0}
{"radical": "C=C([O])CP(C)C", "anion": "C=C([O-])CP(C)C", "electron_affinity_kj_per_mol": 197.4}
{"radical": "[CH2]C(=O)Nc1cc(CN)on1", "anion": "[CH2-]C(=O)Nc1cc(CN)on1", "electron_affinity_kj_per_mol": 208.2}
{"radical": "[CH2]S(=O)(=O)c1ncccc1C(=O)OC", "anion": "[CH2-]S(=O)(=O)c1ncccc1C(=O)OC", "electron_affinity_kj_per_mol": 245.3}
{"radical": "[CH2]S(=O)(=O)c1cc(C#N)ccn1", "anion": "[CH2-]S(=O)(=O)c1cc(C#N)ccn1", "electron_affinity_kj_per_mol": 269.7}
{"radical": "CC(=O)[N]CCCCON=O", "anion": "CC(=O)[N-]CCCCON=O", "electron_affinity_kj_per_mol": 284.9}
{"radical": "CC(=O)[N]c1cc(CN)on1", "anion": "CC(=O)[N-]c1cc(CN)on1", "electron_affinity_kj_per_mol": 302.6}
{"radical": "[C]#CCCC[N+](=O)[O-]", "anion": "[C-]#CCCC[N+](=O)[O-]", "electron_affinity_kj_per_mol": 320.3}